Computed conformers (gas phase, atoms numbered as in the SMILES, hydrogens last, ±0.1 kcal/mol)

N#C[C@](N)(CC1CCC1)B(O)O

conformer,shape,relative energy (kcal/mol)
1,C2-C3-N4-H13 43°; C2-C3-C5-C6 -175°; C3-C5-C6-C7 79°; C2-C3-B10-O11 -134°; C3-B10-O11-H24 -1°; hydrogen bond O11-H···N4 2.15 Å,0.00
2,C2-C3-N4-H13 -71°; C2-C3-C5-C6 61°; C3-C5-C6-C7 -73°; C2-C3-B10-O11 -141°; C3-B10-O11-H24 2°; hydrogen bond O11-H···N4 2.16 Å,0.15
3,C2-C3-N4-H13 -68°; C2-C3-C5-C6 -171°; C3-C5-C6-C7 81°; C2-C3-B10-O11 38°; C3-B10-O11-H24 -8°; hydrogen bond O12-H···N4 2.19 Å,1.21
4,C2-C3-N4-H13 171°; C2-C3-C5-C6 -60°; C3-C5-C6-C7 77°; C2-C3-B10-O11 -175°; C3-B10-O11-H24 178°,1.50
5,C2-C3-N4-H13 -44°; C2-C3-C5-C6 68°; C3-C5-C6-C7 -72°; C2-C3-B10-O11 -93°; C3-B10-O11-H24 178°,2.93

N#C[C@](N)(CC1CCC1)c1ccc(Cl)cc1

conformer,shape,relative energy (kcal/mol)
1,C2-C3-N4-H17 60°; C2-C3-C5-C6 -62°; C3-C5-C6-C7 -79°; C2-C3-C10-C11 -170°,0.00
2,C2-C3-N4-H17 -60°; C2-C3-C5-C6 -64°; C3-C5-C6-C7 74°; C2-C3-C10-C11 -166°,0.28
3,C2-C3-N4-H17 58°; C2-C3-C5-C6 58°; C3-C5-C6-C7 -178°; C2-C3-C10-C11 24°,0.58
4,C2-C3-N4-H17 -59°; C2-C3-C5-C6 -173°; C3-C5-C6-C7 -171°; C2-C3-C10-C11 -143°,0.98
5,C2-C3-N4-H17 -59°; C2-C3-C5-C6 -60°; C3-C5-C6-C7 -86°; C2-C3-C10-C11 -165°,1.26